## Geometry and vibrations (computed, isolated molecules, Å, at the energy minimum)

### CC(=O)NCC(=S)C1CCC1, C8H13NOS

24
C8H13NOS
H 1.3592 1.5305 2.5292
H 0.3383 -0.7475 1.3952
H 0.0255 -3.6020 0.7208
C -0.1722 -1.3514 0.6486
H 1.5214 -2.7053 0.3951
C -1.0893 -0.0395 -1.4133
H 0.0020 1.7296 -1.8451
H 0.7466 -2.6960 -1.9933
H -1.2881 1.9036 0.7893
C 0.8955 2.3647 2.0056
C 0.7396 1.9912 0.5530
C -0.0236 -0.9201 -0.8447
H 1.5693 3.2146 2.0719
S -2.4130 -0.5840 -2.1801
H -0.0477 2.6083 2.4894
C -0.8595 1.4468 -1.2368
O 1.6988 1.8457 -0.1846
C 0.4416 -2.7109 0.2582
H -1.2260 -1.4498 0.9091
C 0.0519 -2.4145 -1.2059
H -0.9389 -2.7977 -1.4411
H -1.7339 1.9962 -1.5751
N -0.5406 1.8169 0.1258
H 0.9432 -0.4292 -0.9714

Vibrational wavenumbers, cm⁻¹: 24, 43, 52, 74, 78, 129, 173, 232, 252, 291, 333, 438, 451, 506, 544, 601, 626, 665, 740, 791, 850, 884, 915, 945, 965, 986, 1012, 1030, 1049, 1060, 1093, 1123, 1177, 1207, 1233, 1248, 1257, 1260, 1274, 1278, 1283, 1332, 1385, 1394, 1407, 1463, 1477, 1481, 1492, 1495, 1516, 1554, 1746, 3056, 3057, 3058, 3066, 3072, 3077, 3120, 3130, 3131, 3137, 3143, 3154, 3658
Zero-point energy: 5.503 eV
Entropy at 298.15 K (vibrations below 60 cm^-1 counted as 60): 466.6 J/(mol K)
Rotational constants (GHz): 1.274, 0.689, 0.513

### C=C=CCCN, C5H9N

15
C5H9N
N -1.3968 0.2065 -1.5103
C -1.7795 0.1994 -0.1054
H 2.9911 -0.4892 -1.2195
H -1.0506 0.5016 1.8982
H 0.1084 -1.6219 1.2000
H -0.1696 1.4086 0.6700
C 2.7930 -0.3304 -0.1684
H -1.0264 1.1144 -1.7618
C -0.6386 0.4480 0.8874
C 0.3953 -0.6420 0.8309
H -2.5500 0.9569 0.0390
H 3.6192 -0.0358 0.4640
H -2.2422 -0.7647 0.1135
C 1.5929 -0.4957 0.3249
H -0.6462 -0.4557 -1.6626

Vibrational wavenumbers, cm⁻¹: 51, 129, 206, 246, 314, 328, 421, 544, 596, 826, 863, 864, 882, 900, 986, 1022, 1036, 1117, 1134, 1184, 1248, 1332, 1384, 1389, 1399, 1482, 1485, 1502, 1668, 2018, 3031, 3042, 3083, 3095, 3137, 3139, 3222, 3492, 3575
Zero-point energy: 3.557 eV
Entropy at 298.15 K (vibrations below 60 cm^-1 counted as 60): 348.9 J/(mol K)
Rotational constants (GHz): 6.898, 1.969, 1.665